**Vibrations, calculated (isolated molecules, harmonic)**

C=C(/C=C\S(C)(=O)=O)B(O)O, C5H9BO4S:

Frequencies (harmonic, cm-1): 37, 59, 90, 129, 155, 188, 220, 254, 263, 304, 338, 391, 448, 462, 512, 544, 579, 634, 655, 696, 723, 747, 769, 799, 851, 962, 966, 982, 989, 992, 1039, 1113, 1164, 1183, 1232, 1350, 1355, 1370, 1392, 1446, 1455, 1459, 1465, 1633, 1671, 3060, 3127, 3131, 3166, 3179, 3204, 3226, 3688, 3846
Zero-point energy: 393 kJ/mol
Entropy at 298.15 K (vibrations below 60 cm^-1 counted as 60): 450.8 J/(mol K)
Rotational constants (GHz): 1.822, 0.624, 0.560

OCCC[P@H]Cl, C3H8ClOP:

Frequencies (harmonic, cm-1): 49, 77, 141, 202, 228, 270, 321, 481, 503, 708, 740, 841, 880, 897, 929, 1031, 1091, 1114, 1156, 1227, 1263, 1293, 1337, 1392, 1453, 1457, 1488, 1528, 2400, 3006, 3034, 3040, 3054, 3084, 3103, 3865
Zero-point energy: 291 kJ/mol
Entropy at 298.15 K (vibrations below 60 cm^-1 counted as 60): 377.6 J/(mol K)
Rotational constants (GHz): 5.508, 0.923, 0.829